# Conformers (calculated, isolated molecules, atoms numbered as in the SMILES, hydrogens last, ±0.4 kJ/mol)

## CCC(=O)CS(C)(=O)=O

conformer,shape,energy above the lowest (kJ/mol)
1,C1-C2-C3-O4 2°; C2-C3-C5-S6 95°; C3-C5-S6-C7 69°,0.0
2,C1-C2-C3-O4 -104°; C2-C3-C5-S6 93°; C3-C5-S6-C7 68°,5.8
3,C1-C2-C3-O4 110°; C2-C3-C5-S6 115°; C3-C5-S6-C7 68°,8.2
4,C1-C2-C3-O4 -6°; C2-C3-C5-S6 48°; C3-C5-S6-C7 168°,12.3
5,C1-C2-C3-O4 117°; C2-C3-C5-S6 -53°; C3-C5-S6-C7 -165°,15.3

## CCC(=O)Cc1ccc(N)cc1

conformer,shape,energy above the lowest (kJ/mol)
1,C1-C2-C3-O4 -9°; C2-C3-C5-C6 -79°; C3-C5-C6-C7 114°; C8-C9-N10-H22 -27°,0.0
2,C1-C2-C3-O4 5°; C2-C3-C5-C6 78°; C3-C5-C6-C7 -110°; C8-C9-N10-H22 -27°,0.0
3,C1-C2-C3-O4 59°; C2-C3-C5-C6 67°; C3-C5-C6-C7 67°; C8-C9-N10-H22 27°,3.5
4,C1-C2-C3-O4 -118°; C2-C3-C5-C6 60°; C3-C5-C6-C7 -113°; C8-C9-N10-H22 -156°,5.4
5,C1-C2-C3-O4 -105°; C2-C3-C5-C6 68°; C3-C5-C6-C7 62°; C8-C9-N10-H22 27°,5.4

## CCC(=O)OC(F)(F)F

conformer,shape,energy above the lowest (kJ/mol)
1,C1-C2-C3-O4 0°; C2-C3-O5-C6 -180°; C3-O5-C6-F7 61°,0.0
2,C1-C2-C3-O4 101°; C2-C3-O5-C6 176°; C3-O5-C6-F7 180°,4.0
3,C1-C2-C3-O4 0°; C2-C3-O5-C6 0°; C3-O5-C6-F7 -180°,17.6
4,C1-C2-C3-O4 82°; C2-C3-O5-C6 -15°; C3-O5-C6-F7 63°,22.5

## CCC(=O)c1ccncc1

conformer,shape,energy above the lowest (kJ/mol)
1,C1-C2-C3-O4 1°; C2-C3-C5-C6 -1°,0.0
2,C1-C2-C3-O4 -100°; C2-C3-C5-C6 -174°,4.7

## CCCC(=O)C1CC1

conformer,shape,energy above the lowest (kJ/mol)
1,C1-C2-C3-C4 71°; C2-C3-C4-O5 12°; C3-C4-C6-C7 146°,0.0
2,C1-C2-C3-C4 -180°; C2-C3-C4-O5 1°; C3-C4-C6-C7 -146°,0.0
3,C1-C2-C3-C4 -61°; C2-C3-C4-O5 112°; C3-C4-C6-C7 -152°,2.7
4,C1-C2-C3-C4 -64°; C2-C3-C4-O5 110°; C3-C4-C6-C7 143°,2.8
5,C1-C2-C3-C4 -179°; C2-C3-C4-O5 -105°; C3-C4-C6-C7 150°,3.3

## CCCC(=O)c1ccc(N)cc1

conformer,shape,energy above the lowest (kJ/mol)
1,C1-C2-C3-C4 -180°; C2-C3-C4-O5 -1°; C3-C4-C6-C7 1°; C8-C9-N10-H22 25°,0.0
2,C1-C2-C3-C4 -72°; C2-C3-C4-O5 -8°; C3-C4-C6-C7 -178°; C8-C9-N10-H22 -158°,0.3
3,C1-C2-C3-C4 -179°; C2-C3-C4-O5 97°; C3-C4-C6-C7 176°; C8-C9-N10-H22 158°,2.6
4,C1-C2-C3-C4 -61°; C2-C3-C4-O5 103°; C3-C4-C6-C7 -8°; C8-C9-N10-H22 -158°,2.9
5,C1-C2-C3-C4 -65°; C2-C3-C4-O5 -67°; C3-C4-C6-C7 -6°; C8-C9-N10-H22 159°,5.2